## Computed tautomeric equilibria (gas phase, 298.15 K, ±1.2 to 3 kJ/mol)

tautomer A	tautomer B	ΔH (A to B) (kJ/mol)	ΔG (A to B) (kJ/mol)
C=C(O)Nc1cccc2cc(C)[nH]c12	CC(=O)Nc1cccc2cc(C)[nH]c12	-105.0	-106.6
CC(O)=Nc1cccc2cc(C)[nH]c12	CC(=O)Nc1cccc2cc(C)[nH]c12	-47.8	-48.8
C=C(O)OCCN(C)C	CC(=O)OCCN(C)C	-98.8	-103.7
S=C1C=CC=C(Cl)C1	Sc1cccc(Cl)c1	-99.3	-99.7
N=C(O)COC(=O)O	NC(=O)COC(=O)O	-50.7	-52.6
NC(O)=COC(=O)O	NC(=O)COC(=O)O	-103.6	-104.3
CCC(=NO)c1ccc(C(F)(F)F)cc1	CCC(N=O)c1ccc(C(F)(F)F)cc1	76.2	73.4
C=C(O)OC1C(O)=NC(=O)C1CO	CC(=O)OC1C(=O)NC(=O)C1CO	-182.3	-181.6
CC(=O)OC1=C(O)N=C(O)C1CO	CC(=O)OC1C(=O)NC(=O)C1CO	-144.6	-142.4
C=C(O)OC1C(O)=NC(O)=C1CO	CC(=O)OC1C(=O)NC(=O)C1CO	-249.6	-252.1
C=C(O)OC1C(=O)N=C(O)C1CO	CC(=O)OC1C(=O)NC(=O)C1CO	-172.7	-174.7
[O-][N+](O)=C=CBr	O=[N+]([O-])C=CBr	-154.0	-150.5
O=C1COC=C1C(F)(F)F	Oc1cocc1C(F)(F)F	17.8	19.1